**Enthalpies of isomers (computed, gas phase, 298.15 K)**

C11H14O4 (±0.011 eV):

isomer	relative enthalpy (eV)
Cc1ccc(C[C@H](O)[C@@H](O)C(=O)O)cc1	0.000
Cc1ccc(C[C@H](O)[C@H](O)C(=O)O)cc1	0.068

C9H13N (±0.009 eV):

isomer	relative enthalpy (eV)
C=C[C@@H]1CC[C@@H](C#N)CC1	0.005
C=C[C@@H]1CC[C@H](C#N)CC1	0.000

C5H12FNOS (±0.018 eV):

isomer	relative enthalpy (eV)
C[S@](=O)C[C@H](CN)CF	0.000
C[S@](=O)[C@H](CN)CCF	0.017

C7H9NO4S (±0.01 eV):

isomer	relative enthalpy (eV)
C=C[C@H](CC(=O)O)S/C=C\[N+](=O)[O-]	0.000
C=C[C@H](CC(=O)O)S/C=C/[N+](=O)[O-]	0.040